Molecules relaxed and distorted, calculated positions (Å). Atoms in the order of the SMILES, hydrogens last

# CC=S

Relaxed:
Positions:
C1 0.59 -0.15 -0.30
C2 -0.72 0.24 0.30
S3 -1.41 -0.46 1.58
H4 1.28 0.69 -0.27
H5 1.03 -1.00 0.22
H6 0.45 -0.40 -1.35
H7 -1.22 1.07 -0.19

0.92 eV higher:
Positions:
C1 0.75 -0.16 -0.28
C2 -0.82 0.21 0.31
S3 -1.33 -0.40 1.67
H4 1.43 0.63 -0.28
H5 1.07 -1.12 0.17
H6 0.38 -0.25 -1.33
H7 -1.20 1.14 -0.18

# Nc1ccc(N2CCN=N2)cc1

Relaxed:
Positions:
N1 3.35 -2.20 0.88
C2 2.20 -1.43 0.65
C3 1.66 -0.63 1.66
C4 0.49 0.08 1.47
C5 -0.18 0.01 0.24
N6 -1.39 0.70 0.04
C7 -1.96 0.92 -1.28
C8 -3.01 1.97 -0.92
N9 -2.52 2.54 0.36
N10 -1.64 1.80 0.84
C11 0.35 -0.79 -0.77
C12 1.52 -1.50 -0.56
H13 3.97 -1.80 1.57
H14 3.86 -2.42 0.04
H15 2.17 -0.57 2.62
H16 0.09 0.69 2.26
H17 -1.21 1.30 -1.97
H18 -2.39 0.01 -1.67
H19 -3.12 2.76 -1.65
H20 -3.98 1.53 -0.72
H21 -0.16 -0.86 -1.72
H22 1.91 -2.12 -1.36

0.35 eV higher:
Positions:
N1 3.35 -2.20 0.88
C2 2.20 -1.43 0.65
C3 1.66 -0.63 1.66
C4 0.49 0.08 1.47
C5 -0.18 0.01 0.24
N6 -1.41 0.79 0.11
C7 -1.96 0.92 -1.28
C8 -3.01 1.97 -0.92
N9 -2.52 2.54 0.36
N10 -1.64 1.80 0.84
C11 0.35 -0.79 -0.77
C12 1.52 -1.50 -0.56
H13 3.97 -1.80 1.57
H14 3.86 -2.42 0.04
H15 2.17 -0.57 2.62
H16 0.09 0.69 2.26
H17 -1.21 1.30 -1.97
H18 -2.39 0.01 -1.67
H19 -3.12 2.76 -1.65
H20 -3.98 1.53 -0.72
H21 -0.16 -0.86 -1.72
H22 1.91 -2.12 -1.36